# Proton affinities of CC(=O)CC(=O)NCN, computed (isolated molecules, 298.15 K, ±0.02 eV)

| ion formed | atom | proton affinity (eV) |
| --- | --- | --- |
| CC(=O)CC(=O)NC[NH3+] | N | 9.702 |
| CC(=O)CC(=[OH+])NCN | O | 9.699 |